Distorted molecules, calculated positions (Å) and forces (eV/Å, ±0.009). Atoms in the order of the SMILES, hydrogens last

# CS(=O)(=O)CC(=O)/C=C(/O)CCO

Energy above the relaxed shape: 1.841 eV

Positions:
C1 2.734 1.700 -1.710
S2 1.940 2.501 -0.226
O3 2.820 3.518 0.197
O4 0.584 2.729 -0.584
C5 1.899 1.181 0.999
C6 1.030 0.109 0.654
O7 1.455 -0.705 -0.094
C8 -0.270 0.198 1.215
C9 -1.284 -0.728 1.011
O10 -2.489 -0.485 1.723
C11 -1.229 -1.949 0.197
C12 -2.412 -2.032 -0.786
O13 -3.591 -2.195 -0.054
H14 2.724 2.331 -2.357
H15 2.206 0.794 -1.860
H16 3.753 1.463 -1.251
H17 2.947 0.924 1.120
H18 1.616 1.765 1.856
H19 -0.490 0.954 1.963
H20 -3.143 -1.110 1.365
H21 -0.361 -2.047 -0.339
H22 -1.260 -2.808 0.802
H23 -2.450 -1.130 -1.372
H24 -2.315 -2.789 -1.504
H25 -4.390 -2.071 -0.547

Forces:
C1 1.386 -6.606 10.785
S2 0.134 -2.604 -2.469
O3 0.614 1.173 0.849
O4 -0.982 0.768 0.056
C5 2.583 3.255 0.747
C6 -1.397 0.822 0.949
O7 0.952 -3.122 -2.518
C8 -2.898 -1.619 0.674
C9 -0.459 2.124 1.967
O10 2.084 -0.585 -1.362
C11 -2.555 0.243 -0.714
C12 0.392 1.230 0.342
O13 -0.345 -0.372 1.440
H14 0.021 7.289 -7.842
H15 -0.446 -0.658 -0.494
H16 -1.130 0.321 -1.218
H17 0.008 -0.430 0.010
H18 -0.264 0.120 0.620
H19 0.069 0.064 -0.368
H20 0.071 0.059 0.037
H21 2.181 0.289 -1.224
H22 -0.261 -1.120 1.171
H23 -0.001 0.744 -0.118
H24 0.474 -1.517 -0.699
H25 -0.233 0.136 -0.623

# N#CC/C=N/OC(=O)CCN

Energy above the relaxed shape: 2.076 eV

Positions:
N1 4.343 1.946 -3.192
C2 4.027 1.319 -2.424
C3 3.633 0.511 -1.212
C4 2.334 0.791 -0.727
N5 1.386 -0.050 -0.662
O6 0.177 0.593 -0.046
C7 -0.755 -0.334 0.063
O8 -0.630 -1.500 -0.108
C9 -1.993 0.346 0.727
C10 -3.093 -0.688 0.968
N11 -2.712 -1.513 2.026
H12 3.562 -0.587 -1.564
H13 4.443 0.552 -0.514
H14 2.141 1.919 -0.398
H15 -2.237 1.074 -0.083
H16 -1.732 0.974 1.557
H17 -3.369 -1.206 0.006
H18 -4.006 -0.076 1.266
H19 -1.997 -2.116 1.774
H20 -3.475 -1.999 2.521

Forces:
N1 5.820 11.565 -14.508
C2 -6.204 -11.932 15.754
C3 1.745 -3.157 -3.699
C4 -3.135 4.709 2.186
N5 -0.325 0.248 0.413
O6 2.980 0.237 -1.656
C7 -1.955 0.337 2.979
O8 -0.044 -1.043 -0.764
C9 0.326 -0.233 -3.026
C10 -1.744 2.218 -1.191
N11 -1.570 -0.241 2.519
H12 0.502 1.452 0.432
H13 0.192 0.270 0.668
H14 0.244 -2.362 -0.504
H15 -0.523 -0.356 0.513
H16 0.251 -0.221 0.651
H17 0.393 0.438 0.704
H18 0.937 -0.882 -0.297
H19 1.323 -1.438 -0.428
H20 0.786 0.393 -0.747

# CCNC(=O)CN=[N+]=[N-]

Energy above the relaxed shape: 0.098 eV

Positions:
C1 -1.899 1.837 0.086
C2 -1.514 0.643 0.958
N3 -0.468 -0.180 0.349
C4 0.825 0.137 0.517
O5 1.236 1.065 1.158
C6 1.810 -0.796 -0.201
N7 1.132 -1.813 -1.009
N8 1.861 -2.569 -1.624
N9 2.503 -3.282 -2.224
H10 -2.290 1.502 -0.895
H11 -2.666 2.468 0.550
H12 -1.028 2.469 -0.091
H13 -2.388 0.039 1.111
H14 -1.148 1.027 1.901
H15 -0.736 -0.960 -0.270
H16 2.461 -1.265 0.545
H17 2.439 -0.196 -0.835

Forces:
C1 -0.075 0.025 -0.631
C2 0.198 0.596 -0.615
N3 -1.098 -0.412 -0.211
C4 -0.011 -1.440 -1.157
O5 0.421 0.944 0.731
C6 0.103 -0.147 0.369
N7 -1.000 0.283 0.387
N8 0.661 0.000 -0.122
N9 0.046 -0.336 -0.208
H10 0.217 0.155 0.489
H11 0.122 -0.282 0.058
H12 -0.020 -0.083 -0.018
H13 -0.244 -0.444 0.248
H14 0.104 -0.212 0.223
H15 0.504 0.830 0.663
H16 -0.184 0.085 0.034
H17 0.258 0.438 -0.240

# C[C@@](N)(O)Cc1ccncc1

Energy above the relaxed shape: 7.317 eV

Positions:
C1 -0.595 1.937 -0.796
C2 0.564 1.508 0.114
N3 1.296 2.600 -0.015
O4 -0.081 1.529 1.374
C5 1.288 0.246 -0.089
C6 0.324 -1.080 0.062
C7 -0.289 -1.500 -1.164
C8 -1.300 -2.601 -0.910
N9 -1.495 -3.132 0.077
C10 -0.865 -2.695 1.162
C11 -0.065 -1.578 1.298
H12 -1.409 1.076 -0.868
H13 -0.924 2.804 -0.590
H14 -0.204 1.820 -2.005
H15 2.137 2.428 0.832
H16 1.078 3.335 0.239
H17 -0.728 0.994 1.540
H18 1.616 0.354 -1.190
H19 2.088 0.091 0.487
H20 -0.159 -0.974 -2.187
H21 -1.549 -3.011 -1.885
H22 -1.155 -3.125 2.166
H23 0.482 -1.228 2.211

Forces:
C1 1.557 -10.896 -6.679
C2 -5.777 -0.183 0.185
N3 14.039 -13.881 -1.331
O4 6.114 5.203 1.190
C5 -3.593 -2.339 -4.729
C6 0.904 4.022 -4.077
C7 -0.962 -0.295 2.316
C8 5.538 8.210 -16.051
N9 -2.607 -7.027 12.631
C10 -0.794 0.405 5.325
C11 1.210 -0.940 -0.723
H12 1.165 2.028 0.657
H13 -2.381 6.081 1.492
H14 -0.928 0.933 3.194
H15 -2.151 0.747 -3.103
H16 -6.429 15.998 5.112
H17 -5.709 -5.139 0.720
H18 -0.179 -0.760 1.616
H19 3.139 0.012 2.447
H20 -0.073 -1.184 2.007
H21 -1.231 -0.232 0.021
H22 0.178 -0.137 -1.439
H23 -1.034 -0.626 -0.782